## Calculated vibrations (isolated molecules, harmonic)

### N[C@H](CS(N)(=O)=O)c1nnnn1C(F)F, C4H8F2N6O2S

Harmonic vibrations (cm^-1): 21, 37, 55, 81, 115, 122, 178, 192, 208, 223, 284, 311, 341, 364, 395, 418, 443, 487, 519, 528, 553, 629, 655, 707, 728, 758, 810, 853, 861, 916, 926, 996, 1045, 1089, 1096, 1107, 1122, 1151, 1173, 1189, 1197, 1255, 1270, 1287, 1346, 1376, 1402, 1406, 1414, 1443, 1457, 1485, 1569, 1597, 1674, 3038, 3080, 3145, 3165, 3487, 3531, 3571, 3642
Zero-point energy: 102.3 kcal/mol
Entropy at 298.15 K (vibrations below 60 cm^-1 counted as 60): 504.9 J/(mol K)
Rotational constants (GHz): 1.115, 0.274, 0.248

### N[C@H](Cc1cnccc1CO)Cn1ccc2c1[C@@H](Cl)CS2, C15H18ClN3OS

Harmonic vibrations (cm^-1): 38, 49, 56, 83, 96, 102, 116, 118, 135, 174, 187, 203, 230, 258, 272, 305, 310, 317, 340, 354, 395, 436, 442, 452, 460, 484, 517, 547, 591, 607, 612, 635, 652, 679, 695, 740, 746, 750, 797, 818, 839, 848, 860, 868, 876, 908, 947, 962, 984, 990, 1008, 1009, 1021, 1044, 1057, 1070, 1097, 1120, 1154, 1168, 1175, 1201, 1218, 1230, 1235, 1241, 1249, 1257, 1263, 1268, 1287, 1316, 1327, 1339, 1354, 1393, 1396, 1402, 1419, 1427, 1442, 1443, 1465, 1474, 1493, 1497, 1503, 1525, 1537, 1568, 1606, 1640, 1660, 2983, 3030, 3035, 3050, 3077, 3088, 3104, 3113, 3119, 3147, 3153, 3173, 3209, 3258, 3277, 3493, 3578, 3750
Zero-point energy: 198.9 kcal/mol
Entropy at 298.15 K (vibrations below 60 cm^-1 counted as 60): 592.9 J/(mol K)
Rotational constants (GHz): 0.325, 0.267, 0.235

### N[C@](Cl)(OCS(=O)(=O)NC1CNC1)c1cnsn1, C7H12ClN5O3S2

Harmonic vibrations (cm^-1): 21, 27, 44, 60, 72, 101, 105, 119, 146, 174, 194, 238, 262, 276, 300, 327, 347, 372, 381, 398, 420, 438, 452, 472, 529, 536, 576, 653, 696, 702, 725, 759, 783, 814, 840, 854, 856, 865, 886, 908, 919, 928, 982, 987, 1004, 1034, 1054, 1080, 1132, 1150, 1176, 1181, 1193, 1240, 1256, 1259, 1270, 1284, 1294, 1313, 1344, 1349, 1351, 1392, 1395, 1407, 1454, 1484, 1496, 1517, 1521, 1646, 3044, 3049, 3084, 3114, 3122, 3132, 3161, 3242, 3493, 3519, 3598, 3616
Zero-point energy: 138.7 kcal/mol
Entropy at 298.15 K (vibrations below 60 cm^-1 counted as 60): 574.5 J/(mol K)
Rotational constants (GHz): 0.397, 0.298, 0.199

### N[C@H](Cl)[C@H]1NC[C@H]1C#Cc1cncc2ncc(S(N)(=O)=O)nc12, C13H13ClN6O2S

Harmonic vibrations (cm^-1): 24, 42, 62, 64, 78, 93, 121, 141, 160, 165, 181, 192, 217, 253, 270, 289, 296, 324, 335, 364, 388, 403, 419, 437, 453, 472, 488, 494, 521, 526, 560, 566, 588, 598, 604, 645, 657, 695, 706, 709, 765, 781, 827, 881, 906, 916, 922, 941, 957, 974, 978, 1000, 1006, 1026, 1046, 1084, 1096, 1116, 1127, 1140, 1147, 1168, 1189, 1200, 1205, 1228, 1246, 1255, 1296, 1309, 1310, 1314, 1336, 1343, 1365, 1379, 1386, 1414, 1422, 1430, 1468, 1511, 1530, 1595, 1610, 1611, 1616, 1653, 2288, 3031, 3039, 3083, 3092, 3116, 3182, 3198, 3207, 3336, 3447, 3532, 3532, 3641
Zero-point energy: 167.8 kcal/mol
Entropy at 298.15 K (vibrations below 60 cm^-1 counted as 60): 610.9 J/(mol K)
Rotational constants (GHz): 0.287, 0.172, 0.114

### N[C@H](Cl)[C@H]1NC[C@@H]1C#Cc1cncc2ncc(S(N)(=O)=O)nc12, C13H13ClN6O2S

Harmonic vibrations (cm^-1): 13, 28, 53, 60, 66, 88, 104, 113, 137, 160, 181, 187, 202, 249, 265, 296, 306, 327, 339, 353, 386, 394, 408, 436, 443, 480, 485, 496, 513, 521, 535, 561, 578, 596, 603, 659, 662, 691, 697, 709, 786, 820, 827, 829, 882, 912, 918, 921, 944, 956, 976, 978, 990, 1013, 1035, 1079, 1094, 1109, 1119, 1136, 1164, 1181, 1185, 1201, 1203, 1224, 1229, 1242, 1273, 1294, 1313, 1325, 1344, 1352, 1367, 1385, 1395, 1416, 1422, 1449, 1467, 1504, 1520, 1596, 1609, 1622, 1628, 1673, 2287, 3051, 3067, 3104, 3107, 3124, 3180, 3198, 3206, 3270, 3510, 3527, 3620, 3625
Zero-point energy: 167.5 kcal/mol
Entropy at 298.15 K (vibrations below 60 cm^-1 counted as 60): 619.1 J/(mol K)
Rotational constants (GHz): 0.318, 0.165, 0.121